# Bond lengths and angles (computed, isolated molecules, atoms numbered as in the SMILES, hydrogens last)

## CO[C@@H](C(C)C)[C@H](C)OC(=O)c1nnc(/C(F)=N\OC=O)s1

bond: length (Å)
C1-O2: 1.412
O2-C3: 1.419
C3-C4: 1.530
C4-C5: 1.524
C4-C6: 1.525
C3-C7: 1.519
C7-C8: 1.512
C7-O9: 1.454
O9-C10: 1.337
C10=O11: 1.197
C10-C12: 1.493
C12:N13: 1.307
N13:N14: 1.352
N14:C15: 1.314
C15-C16: 1.463
C16-F17: 1.315
C16=N18: 1.273
N18-O19: 1.401
O19-C20: 1.375
C20=O21: 1.186
C15:S22: 1.716
S22:C12: 1.714
C1-H23: 1.093
C1-H24: 1.087
C1-H25: 1.093
C3-H26: 1.097
C4-H27: 1.093
C5-H28: 1.089
C5-H29: 1.090
C5-H30: 1.091
C6-H31: 1.089
C6-H32: 1.089
C6-H33: 1.090
C7-H34: 1.088
C8-H35: 1.090
C8-H36: 1.088
C8-H37: 1.088
C20-H38: 1.093

angle: value (degrees)
C1-O2-C3: 114.1
O2-C3-C4: 109.7
O2-C3-C7: 107.7
C4-C3-C7: 113.5
C3-C4-C5: 109.7
C3-C4-C6: 112.1
C5-C4-C6: 110.5
C3-C7-C8: 115.0
C3-C7-O9: 104.7
C8-C7-O9: 108.7
C7-O9-C10: 116.2
O9-C10-O11: 126.5
O9-C10-C12: 109.2
O11-C10-C12: 124.3

## Nc1cnc2occc2c1CO

bond: length (Å)
N1-C2: 1.396
C2:C3: 1.405
C3:N4: 1.335
N4:C5: 1.311
C5:O6: 1.365
O6:C7: 1.363
C7:C8: 1.354
C8:C9: 1.440
C9:C10: 1.395
C10-C11: 1.498
C11-O12: 1.428
C10:C2: 1.400
C9:C5: 1.399
N1-H13: 1.007
N1-H14: 1.009
C3-H15: 1.084
C7-H16: 1.075
C8-H17: 1.075
C11-H18: 1.090
C11-H19: 1.091
O12-H20: 0.960

angle: value (degrees)
N1-C2-C3: 120.4
N1-C2-C10: 120.1
C3-C2-C10: 119.4
C2-C3-N4: 124.7
C3-N4-C5: 114.1
N4-C5-O6: 121.9
N4-C5-C9: 127.5
O6-C5-C9: 110.6
C5-O6-C7: 105.6
O6-C7-C8: 113.0
C7-C8-C9: 105.4
C8-C9-C10: 136.8
C8-C9-C5: 105.4
C10-C9-C5: 117.8

## N#Cc1cc(C(=O)O)n[nH]1

bond: length (Å)
N1#C2: 1.158
C2-C3: 1.420
C3:C4: 1.377
C4:C5: 1.406
C5-C6: 1.475
C6=O7: 1.204
C6-O8: 1.339
C5:N9: 1.335
N9:N10: 1.327
N10:C3: 1.362
C4-H11: 1.074
O8-H12: 0.966
N10-H13: 1.005

angle: value (degrees)
N1-C2-C3: 179.2
C2-C3-C4: 131.5
C2-C3-N10: 121.9
C4-C3-N10: 106.5
C3-C4-C5: 103.9
C4-C5-C6: 125.2
C4-C5-N9: 112.1
C6-C5-N9: 122.7
C5-C6-O7: 122.7
C5-C6-O8: 113.2
O7-C6-O8: 124.0
C5-N9-N10: 104.4
N9-N10-C3: 113.0

## CC(=O)CN(C)/C=C\Br

bond: length (Å)
C1-C2: 1.505
C2=O3: 1.209
C2-C4: 1.525
C4-N5: 1.439
N5-C6: 1.455
N5-C7: 1.375
C7=C8: 1.341
C8-Br9: 1.891
C1-H10: 1.085
C1-H11: 1.091
C1-H12: 1.090
C4-H13: 1.094
C4-H14: 1.088
C6-H15: 1.092
C6-H16: 1.087
C6-H17: 1.089
C7-H18: 1.084
C8-H19: 1.075

angle: value (degrees)
C1-C2-O3: 123.0
C1-C2-C4: 115.6
O3-C2-C4: 121.4
C2-C4-N5: 114.5
C4-N5-C6: 114.7
C4-N5-C7: 121.0
C6-N5-C7: 115.8
N5-C7-C8: 134.1
C7-C8-Br9: 129.0

## C[S@@](=O)CC(=O)C(=O)CB(O)O

bond: length (Å)
C1-S2: 1.793
S2=O3: 1.487
S2-C4: 1.828
C4-C5: 1.505
C5=O6: 1.209
C5-C7: 1.532
C7=O8: 1.217
C7-C9: 1.487
C9-B10: 1.592
B10-O11: 1.358
B10-O12: 1.355
C1-H13: 1.087
C1-H14: 1.089
C1-H15: 1.088
C4-H16: 1.087
C4-H17: 1.087
C9-H18: 1.095
C9-H19: 1.086
O11-H20: 0.960
O12-H21: 0.963

angle: value (degrees)
C1-S2-O3: 106.5
C1-S2-C4: 96.9
O3-S2-C4: 105.0
S2-C4-C5: 105.7
C4-C5-O6: 123.4
C4-C5-C7: 115.4
O6-C5-C7: 121.2
C5-C7-O8: 117.5
C5-C7-C9: 118.3
O8-C7-C9: 124.2
C7-C9-B10: 111.2
C9-B10-O11: 117.6
C9-B10-O12: 122.3
O11-B10-O12: 120.1

## C1N[C@@H]2OCO[C@@H]2N1

bond: length (Å)
C1-N2: 1.471
N2-C3: 1.429
C3-O4: 1.430
O4-C5: 1.403
C5-O6: 1.404
O6-C7: 1.417
C7-N8: 1.442
N8-C1: 1.454
C7-C3: 1.557
C1-H9: 1.092
C1-H10: 1.086
N2-H11: 1.012
C3-H12: 1.090
C5-H13: 1.086
C5-H14: 1.098
C7-H15: 1.089
N8-H16: 1.011

angle: value (degrees)
N2-C1-N8: 103.6
C1-N2-C3: 104.9
N2-C3-O4: 113.2
N2-C3-C7: 103.3
O4-C3-C7: 103.7
C3-O4-C5: 104.8
O4-C5-O6: 106.3
C5-O6-C7: 106.5
O6-C7-N8: 110.4
O6-C7-C3: 104.2
N8-C7-C3: 106.3
C7-N8-C1: 104.9